Computed enthalpies of homolysis (gas phase, 298.15 K, ±0.5 kcal/mol)

**CSC1CC(=O)N(C(C)C)C1**

{"bond": "C-S", "radicals_formed": "C[S] + CC(C)N1C[CH]CC1=O", "enthalpy_of_homolysis_kcal_per_mol": 70.6}
{"bond": "C-S", "radicals_formed": "[CH3] + CC(C)N1CC([S])CC1=O", "enthalpy_of_homolysis_kcal_per_mol": 74.2}
{"bond": "C-C", "radicals_formed": "C[CH]N1CC(SC)CC1=O + [CH3]", "enthalpy_of_homolysis_kcal_per_mol": 83.1}
{"bond": "C-H", "radicals_formed": "CSC1[CH]N(C(C)C)C(=O)C1 + [H]", "enthalpy_of_homolysis_kcal_per_mol": 90.0}
{"bond": "C-H", "radicals_formed": "CS[C]1CC(=O)N(C(C)C)C1 + [H]", "enthalpy_of_homolysis_kcal_per_mol": 91.5}
{"bond": "C-N", "radicals_formed": "CSC1C[N]C(=O)C1 + C[CH]C", "enthalpy_of_homolysis_kcal_per_mol": 93.8}
{"bond": "C-H", "radicals_formed": "[CH2]SC1CC(=O)N(C(C)C)C1 + [H]", "enthalpy_of_homolysis_kcal_per_mol": 93.8}
{"bond": "C-H", "radicals_formed": "CSC1CC(=O)N([C](C)C)C1 + [H]", "enthalpy_of_homolysis_kcal_per_mol": 94.8}
{"bond": "C-H", "radicals_formed": "CSC1[CH]C(=O)N(C(C)C)C1 + [H]", "enthalpy_of_homolysis_kcal_per_mol": 95.0}
{"bond": "C-H", "radicals_formed": "[CH2]C(C)N1CC(SC)CC1=O + [H]", "enthalpy_of_homolysis_kcal_per_mol": 101.9}

**CSC1CC(=O)N(C(N)=O)C1**

{"bond": "C-S", "radicals_formed": "C[S] + NC(=O)N1C[CH]CC1=O", "enthalpy_of_homolysis_kcal_per_mol": 70.4}
{"bond": "C-S", "radicals_formed": "[CH3] + NC(=O)N1CC([S])CC1=O", "enthalpy_of_homolysis_kcal_per_mol": 75.0}
{"bond": "C-H", "radicals_formed": "CS[C]1CC(=O)N(C(N)=O)C1 + [H]", "enthalpy_of_homolysis_kcal_per_mol": 91.4}
{"bond": "C-H", "radicals_formed": "CSC1[CH]C(=O)N(C(N)=O)C1 + [H]", "enthalpy_of_homolysis_kcal_per_mol": 93.3}
{"bond": "C-H", "radicals_formed": "CSC1[CH]N(C(N)=O)C(=O)C1 + [H]", "enthalpy_of_homolysis_kcal_per_mol": 93.6}
{"bond": "C-H", "radicals_formed": "[CH2]SC1CC(=O)N(C(N)=O)C1 + [H]", "enthalpy_of_homolysis_kcal_per_mol": 94.0}
{"bond": "C-N", "radicals_formed": "CSC1C[N]C(=O)C1 + N[C]=O", "enthalpy_of_homolysis_kcal_per_mol": 103.1}
{"bond": "C-N", "radicals_formed": "CSC1CC(=O)N([C]=O)C1 + [NH2]", "enthalpy_of_homolysis_kcal_per_mol": 105.6}
{"bond": "N-H", "radicals_formed": "CSC1CC(=O)N(C([NH])=O)C1 + [H]", "enthalpy_of_homolysis_kcal_per_mol": 115.8}

**CSC1CC(=O)N(C=O)C1**

{"bond": "C-S", "radicals_formed": "C[S] + O=CN1C[CH]CC1=O", "enthalpy_of_homolysis_kcal_per_mol": 70.4}
{"bond": "C-S", "radicals_formed": "[CH3] + O=CN1CC([S])CC1=O", "enthalpy_of_homolysis_kcal_per_mol": 75.1}
{"bond": "C-H", "radicals_formed": "CS[C]1CC(=O)N(C=O)C1 + [H]", "enthalpy_of_homolysis_kcal_per_mol": 91.5}
{"bond": "C-H", "radicals_formed": "CSC1[CH]N(C=O)C(=O)C1 + [H]", "enthalpy_of_homolysis_kcal_per_mol": 93.4}
{"bond": "C-H", "radicals_formed": "[CH2]SC1CC(=O)N(C=O)C1 + [H]", "enthalpy_of_homolysis_kcal_per_mol": 94.1}
{"bond": "C-H", "radicals_formed": "CSC1[CH]C(=O)N(C=O)C1 + [H]", "enthalpy_of_homolysis_kcal_per_mol": 94.6}
{"bond": "C-H", "radicals_formed": "CSC1CC(=O)N([C]=O)C1 + [H]", "enthalpy_of_homolysis_kcal_per_mol": 97.3}
{"bond": "C-N", "radicals_formed": "CSC1C[N]C(=O)C1 + [CH]=O", "enthalpy_of_homolysis_kcal_per_mol": 100.4}

**CSC1CC(=O)N(CO)C1**

{"bond": "C-S", "radicals_formed": "C[S] + O=C1C[CH]CN1CO", "enthalpy_of_homolysis_kcal_per_mol": 70.6}
{"bond": "C-S", "radicals_formed": "[CH3] + O=C1CC([S])CN1CO", "enthalpy_of_homolysis_kcal_per_mol": 74.4}
{"bond": "C-O", "radicals_formed": "[CH2]N1CC(SC)CC1=O + [OH]", "enthalpy_of_homolysis_kcal_per_mol": 91.0}
{"bond": "C-H", "radicals_formed": "CSC1CC(=O)N([CH]O)C1 + [H]", "enthalpy_of_homolysis_kcal_per_mol": 91.1}
{"bond": "C-H", "radicals_formed": "CS[C]1CC(=O)N(CO)C1 + [H]", "enthalpy_of_homolysis_kcal_per_mol": 91.7}
{"bond": "C-H", "radicals_formed": "CSC1[CH]N(CO)C(=O)C1 + [H]", "enthalpy_of_homolysis_kcal_per_mol": 92.2}
{"bond": "C-H", "radicals_formed": "[CH2]SC1CC(=O)N(CO)C1 + [H]", "enthalpy_of_homolysis_kcal_per_mol": 93.7}
{"bond": "C-H", "radicals_formed": "CSC1[CH]C(=O)N(CO)C1 + [H]", "enthalpy_of_homolysis_kcal_per_mol": 93.9}
{"bond": "C-N", "radicals_formed": "CSC1C[N]C(=O)C1 + [CH2]O", "enthalpy_of_homolysis_kcal_per_mol": 95.6}
{"bond": "O-H", "radicals_formed": "CSC1CC(=O)N(C[O])C1 + [H]", "enthalpy_of_homolysis_kcal_per_mol": 107.0}